Calculated electron affinities of radicals (gas phase, 298.15 K, machine-learned potential, ±3 kJ/mol)

| radical | anion | electron affinity (kJ/mol) |
| --- | --- | --- |
| C=CC([N]C=CC#N)c1ccncc1 | C=CC([N-]C=CC#N)c1ccncc1 | 266 |
| CC(C)C[N]S(=O)(=O)c1cccc(O)c1 | CC(C)C[N-]S(=O)(=O)c1cccc(O)c1 | 316 |
| CC(C)CNS(=O)(=O)c1cccc([O])c1 | CC(C)CNS(=O)(=O)c1cccc([O-])c1 | 283 |